## Isomers (computed, isolated molecules, 298.15 K)

### C8H9NO3 (±0.2 kcal/mol)

isomer: ΔH relative to the lowest isomer listed (kcal/mol)
- CC#C[C@@H]1CC[C@@H]([N+](=O)[O-])C1=O: 0.0
- CC#C[C@@H]1CC[C@H]([N+](=O)[O-])C1=O: 0.5

### C4H11N3OS (±0.4 kcal/mol)

- CSCNC(=O)NCN: 0.0
- NCCNC(=O)NCS: 2.0
- NC[C@@H](N)C(=O)NCS: 3.4
- CSCNC(=O)C(N)N: 3.6
- CS[C@@H](N)C(=O)NCN: 4.6
- NCCNC(=O)[C@@H](N)S: 5.7

### C8H13NO2Si (±0.5 kcal/mol)

- C[Si](C)(C)c1ccn(C(=O)O)c1: 0.0
- C[Si](C)(C)c1cocc1C(N)=O: 10.1
- CC(=O)c1cnc([Si](C)(C)C)o1: 19.8

### C11H20NO3PS (±0.3 kcal/mol)

- C=CN1[C@@H](C(=O)OC)C[C@H](SC)O[C@@H]1P(C)C: 0.0
- C=CN1[C@@H](C(=O)OC)C[C@@H](SC)O[C@@H]1P(C)C: 1.3
- C=CN1[C@@H](C(=O)OC)C[C@@H](SC)O[C@H]1P(C)C: 3.7
- C=CN1[C@@H](C(=O)OC)C[C@H](SC)O[C@H]1P(C)C: 4.4

### C10H9ClF2 (±0.2 kcal/mol)

- FC(F)/C=C/c1cccc(CCl)c1: 0.0
- FC(F)/C=C\c1cccc(CCl)c1: 1.7

### C9H18OS (±0.2 kcal/mol)

- CC(C)[C@@H]1CC[C@H]([S@@](C)=O)C1: 0.0
- CC(C)[C@@H]1CC[C@@H]([S@@](C)=O)C1: 0.1
- CC(C)[C@@H]1CC[C@H]([S@](C)=O)C1: 0.4
- CC(C)[C@@H]1CC[C@@H]([S@](C)=O)C1: 0.4

### C15H28N4OS (±0.3 kcal/mol)

- CC(C)[C@@H]1[C@@H](CCCc2nnns2)CCN[C@@H]1CCCO: 0.0
- CC(C)[C@@H]1[C@@H](CCCc2nnns2)CCN[C@H]1CCCO: 1.0
- CC(C)[C@@H]1[C@H](CCCc2nnns2)CCN[C@@H]1CCCO: 5.1
- CC(C)[C@@H]1[C@H](CCCc2nnns2)CCN[C@H]1CCCO: 6.1

### C17H30N2OSi (±0.3 kcal/mol)

- CCO[C@H]1CC[C@H]([C@@H](C[Si](C)(C)C)c2ncccn2)CC1: 0.0
- CCO[C@H]1CC[C@@H]([C@@H](C[Si](C)(C)C)c2ncccn2)CC1: 2.6